A relaxed molecule, calculated positions (Å). Atoms in the order of the SMILES, hydrogens last

Positions:
O1 -1.148 0.911 0.840
N2 -0.576 -0.073 1.216
O3 -0.591 -0.632 2.268
O4 0.281 -0.740 0.270
C5 0.421 -0.041 -0.933
F6 1.307 0.980 -0.779
H7 -0.527 0.370 -1.265
H8 0.834 -0.774 -1.618

Bonds of each atom but hydrogen, with their lengths:
O1: N2 1.199
N2: O1 1.199, O3 1.191, O4 1.440
O3: N2 1.191
O4: N2 1.440, C5 1.398
C5: O4 1.398, F6 1.361, H7 1.085, H8 1.085
F6: C5 1.361

Double bond: O1=N2

SMILES: O=[N+]([O-])OCF